Calculated enthalpies of isomers (isolated molecules, 298.15 K)

C7H5N5O2 (±0.6 kcal/mol):

isomer: ΔH relative to the lowest isomer listed (kcal/mol)
O=C(Nc1ncno1)c1cncnc1: 0.0
O=C(Oc1ccncc1)c1nn[nH]n1: 8.8
O=C(Nc1ccnnc1)c1nnco1: 12.9
O=C(Nc1ccncn1)c1cnon1: 15.7
N#CCOc1c(O)ncc2[nH]nnc12: 16.0
O=C(Nc1nnno1)c1cccnc1: 17.8
O=Cc1noc(/C=N/c2ncc[nH]2)n1: 19.0
O=C(Nc1ccncc1)c1nnon1: 29.9
O=C(Nc1ccnnc1)c1conn1: 31.3
COC(=O)c1cnnc2ncnnc12: 32.6
C#CNC(=O)n1nc(C#N)c(OC)n1: 51.5
N#Cc1noc(/C(CN)=N/O)c1C#N: 64.5

C8H10O3 (±0.2 kcal/mol):

C=C/C=C(\O)C(=O)CC(C)=O: 0.0
C=C/C=C(/O)C(=O)CC(C)=O: 5.1

C12H9N3O3 (±0.8 kcal/mol):

CC(=O)c1ccnc(-c2ccc([N+](=O)[O-])cc2)n1: 0.0
O=C(Nc1ccccc1)c1cncc([N+](=O)[O-])c1: 0.1
CC(=O)c1nccc(-c2ccc([N+](=O)[O-])cc2)n1: 4.9
O=[N+]([O-])c1cc(O)ccc1/N=C/c1cccnc1: 21.0
O=[N+]([O-])c1ccc(-c2ccnc([C@H]3CO3)n2)cc1: 30.6